**Bond strengths, computed (isolated molecules, 298.15 K, ±1.9 kJ/mol)**

NCCN=CCC1CC1

bond: radicals formed; bond dissociation enthalpy (kJ/mol)
- C-H: NCCN=CCC1[CH]C1 + [H] (hydrogen atom); 454.8
- C-H: NCCN=CC[C]1CC1 + [H] (hydrogen atom); 445.8
- N-H: [NH]CCN=CCC1CC1 + [H] (hydrogen atom); 422.3
- C-H: NCCN=[C]CC1CC1 + [H] (hydrogen atom); 407.8
- C-H: N[CH]CN=CCC1CC1 + [H] (hydrogen atom); 388.9
- C-H: NC[CH]N=CCC1CC1 + [H] (hydrogen atom); 368.2
- C-C: [CH]=NCCN + [CH2]C1CC1; 367.5
- C-C: [CH2]C=NCCN + [CH]1CC1; 366.3
- C-N: [NH2] (amino radical) + [CH2]CN=CCC1CC1; 366.2
- C-H: NCCN=C[CH]C1CC1 + [H] (hydrogen atom); 357.1
- C-N: [CH2]CN + [N]=CCC1CC1; 320.8
- C-C: [CH2]N + [CH2]N=CCC1CC1; 303.3

NCCN=CCCO

- O-H: NCCN=CCC[O] + [H] (hydrogen atom); 452.6
- N-H: [NH]CCN=CCCO + [H] (hydrogen atom); 420.7
- C-O: [CH2]CC=NCCN + [OH] (hydroxyl radical); 410.1
- C-H: NCCN=[C]CCO + [H] (hydrogen atom); 406.8
- C-H: NCCN=CC[CH]O + [H] (hydrogen atom); 395.4
- C-C: [CH]=NCCN + [CH2]CO; 393.5
- C-H: N[CH]CN=CCCO + [H] (hydrogen atom); 387.9
- C-H: NCCN=C[CH]CO + [H] (hydrogen atom); 373.5
- C-H: NC[CH]N=CCCO + [H] (hydrogen atom); 369.6
- C-N: [NH2] (amino radical) + [CH2]CN=CCCO; 366.1
- C-C: [CH2]C=NCCN + [CH2]O; 329.9
- C-N: [CH2]CN + [N]=CCCO; 328.6
- C-C: [CH2]N + [CH2]N=CCCO; 305.0

NCCN=CCO

- O-H: NCCN=CC[O] + [H] (hydrogen atom); 455.4
- N-H: [NH]CCN=CCO + [H] (hydrogen atom); 420.2
- C-H: NCCN=[C]CO + [H] (hydrogen atom); 416.5
- C-H: N[CH]CN=CCO + [H] (hydrogen atom); 388.9
- C-C: [CH]=NCCN + [CH2]O; 375.2
- C-H: NC[CH]N=CCO + [H] (hydrogen atom); 371.6
- C-N: [NH2] (amino radical) + [CH2]CN=CCO; 365.8
- C-O: [CH2]C=NCCN + [OH] (hydroxyl radical); 356.4
- C-N: [CH2]CN + [N]=CCO; 336.1
- C-H: NCCN=C[CH]O + [H] (hydrogen atom); 331.6
- C-C: [CH2]N + [CH2]N=CCO; 306.0

NCN=CCC(F)(F)F

- C-F: NCN=CC[C](F)F + [F] (fluorine atom); 533.5
- N-H: [NH]CN=CCC(F)(F)F + [H] (hydrogen atom); 425.6
- C-H: NCN=[C]CC(F)(F)F + [H] (hydrogen atom); 409.6
- C-H: NCN=C[CH]C(F)(F)F + [H] (hydrogen atom); 386.5
- C-C: [CH]=NCN + [CH2]C(F)(F)F; 383.6
- C-C: [CH2]C=NCN + F[C](F)F; 371.7
- C-H: N[CH]N=CCC(F)(F)F + [H] (hydrogen atom); 321.9
- C-N: [NH2] (amino radical) + [CH2]N=CCC(F)(F)F; 321.1
- C-N: [CH2]N + [N]=CCC(F)(F)F; 302.5

NCN=CCC1CC1

- C-H: NCN=CCC1[CH]C1 + [H] (hydrogen atom); 456.1
- C-H: NCN=CC[C]1CC1 + [H] (hydrogen atom); 445.8
- N-H: [NH]CN=CCC1CC1 + [H] (hydrogen atom); 423.0
- C-H: NCN=[C]CC1CC1 + [H] (hydrogen atom); 405.2
- C-C: [CH2]C=NCN + [CH]1CC1; 365.7
- C-C: [CH]=NCN + [CH2]C1CC1; 363.9
- C-H: NCN=C[CH]C1CC1 + [H] (hydrogen atom); 355.1
- C-H: N[CH]N=CCC1CC1 + [H] (hydrogen atom); 329.3
- C-N: [NH2] (amino radical) + [CH2]N=CCC1CC1; 322.1
- C-N: [CH2]N + [N]=CCC1CC1; 294.5

NCN=CCC=O

- N-H: [NH]CN=CCC=O + [H] (hydrogen atom); 424.0
- C-H: NCN=[C]CC=O + [H] (hydrogen atom); 404.6
- C-H: NCN=CC[C]=O + [H] (hydrogen atom); 372.9
- C-H: NCN=C[CH]C=O + [H] (hydrogen atom); 352.4
- C-C: [CH]=NCN + [CH2]C=O; 343.1
- C-H: N[CH]N=CCC=O + [H] (hydrogen atom); 322.7
- C-N: [NH2] (amino radical) + [CH2]N=CCC=O; 321.6
- C-C: [CH2]C=NCN + [CH]=O (formyl radical); 299.2
- C-N: [CH2]N + [N]=CCC=O; 298.1

NCN=CCCl

- N-H: [NH]CN=CCCl + [H] (hydrogen atom); 425.3
- C-H: NCN=[C]CCl + [H] (hydrogen atom); 413.7
- C-C: [CH]=NCN + [CH2]Cl; 365.5
- C-H: NCN=C[CH]Cl + [H] (hydrogen atom); 364.4
- C-N: [NH2] (amino radical) + [CH2]N=CCCl; 320.2
- C-H: N[CH]N=CCCl + [H] (hydrogen atom); 318.7
- C-N: [CH2]N + [N]=CCCl; 302.6
- C-Cl: [CH2]C=NCN + [Cl] (chlorine atom); 302.1

NCN=CC[N+](=O)[O-]

- N-H: [NH]CN=CC[N+](=O)[O-] + [H] (hydrogen atom); 426.5
- C-H: NCN=[C]C[N+](=O)[O-] + [H] (hydrogen atom); 411.6
- C-H: NCN=C[CH][N+](=O)[O-] + [H] (hydrogen atom); 370.1
- C-C: [CH]=NCN + [CH2][N+](=O)[O-]; 367.9
- C-N: [NH2] (amino radical) + [CH2]N=CC[N+](=O)[O-]; 319.6
- C-H: N[CH]N=CC[N+](=O)[O-] + [H] (hydrogen atom); 315.4
- C-N: [CH2]N + [N]=CC[N+](=O)[O-]; 305.3
- C-N: [CH2]C=NCN + O=[N+][O-]; 200.1